Bond dissociation enthalpy by substituent (computed, isolated molecules, 298.15 K, ±0.5 kcal/mol)

{"substituent": "tert-butyl", "molecule": "CC(C)(C)C(CC=O)CCCl", "product": "CC(C)(C)C([CH]CCl)CC=O + [H]", "bond_dissociation_enthalpy_kcal_per_mol": 96.2}
{"substituent": "ethyl", "molecule": "CCC(CC=O)CCCl", "product": "CCC([CH]CCl)CC=O + [H]", "bond_dissociation_enthalpy_kcal_per_mol": 97.0}
{"substituent": "propargyl", "molecule": "C#CCC(CC=O)CCCl", "product": "C#CCC([CH]CCl)CC=O + [H]", "bond_dissociation_enthalpy_kcal_per_mol": 97.2}
{"substituent": "bromo", "molecule": "O=CCC(Br)CCCl", "product": "O=CCC(Br)[CH]CCl + [H]", "bond_dissociation_enthalpy_kcal_per_mol": 97.9}
{"substituent": "H", "molecule": "O=CCCCCCl", "product": "O=CCC[CH]CCl + [H]", "bond_dissociation_enthalpy_kcal_per_mol": 98.1}
{"substituent": "fluoromethyl", "molecule": "O=CCC(CF)CCCl", "product": "O=CCC([CH]CCl)CF + [H]", "bond_dissociation_enthalpy_kcal_per_mol": 98.7}
{"substituent": "isopropenyl", "molecule": "C=C(C)C(CC=O)CCCl", "product": "C=C(C)C([CH]CCl)CC=O + [H]", "bond_dissociation_enthalpy_kcal_per_mol": 99.0}

{"substituent": "bromo", "molecule": "O=S(=O)(O)OCBr", "product": "O=[S](=O)OCBr + [OH]", "bond_dissociation_enthalpy_kcal_per_mol": 90.8}
{"substituent": "allyl", "molecule": "C=CCCOS(=O)(=O)O", "product": "C=CCCO[S](=O)=O + [OH]", "bond_dissociation_enthalpy_kcal_per_mol": 92.5}
{"substituent": "trimethylsilyl", "molecule": "C[Si](C)(C)COS(=O)(=O)O", "product": "C[Si](C)(C)CO[S](=O)=O + [OH]", "bond_dissociation_enthalpy_kcal_per_mol": 92.9}
{"substituent": "chloromethyl", "molecule": "O=S(=O)(O)OCCCl", "product": "O=[S](=O)OCCCl + [OH]", "bond_dissociation_enthalpy_kcal_per_mol": 93.0}
{"substituent": "ethyl", "molecule": "CCCOS(=O)(=O)O", "product": "CCCO[S](=O)=O + [OH]", "bond_dissociation_enthalpy_kcal_per_mol": 93.3}
{"substituent": "hydroxy", "molecule": "O=S(=O)(O)OCO", "product": "O=[S](=O)OCO + [OH]", "bond_dissociation_enthalpy_kcal_per_mol": 93.3}
{"substituent": "isopropenyl", "molecule": "C=C(C)COS(=O)(=O)O", "product": "C=C(C)CO[S](=O)=O + [OH]", "bond_dissociation_enthalpy_kcal_per_mol": 93.4}
{"substituent": "fluoro", "molecule": "O=S(=O)(O)OCF", "product": "O=[S](=O)OCF + [OH]", "bond_dissociation_enthalpy_kcal_per_mol": 93.4}
{"substituent": "cyano", "molecule": "N#CCOS(=O)(=O)O", "product": "N#CCO[S](=O)=O + [OH]", "bond_dissociation_enthalpy_kcal_per_mol": 93.9}
{"substituent": "nitro", "molecule": "O=[N+]([O-])COS(=O)(=O)O", "product": "O=[N+]([O-])CO[S](=O)=O + [OH]", "bond_dissociation_enthalpy_kcal_per_mol": 95.3}
{"substituent": "dimethylamino", "molecule": "CN(C)COS(=O)(=O)O", "product": "CN(C)CO[S](=O)=O + [OH]", "bond_dissociation_enthalpy_kcal_per_mol": 95.5}
{"substituent": "carbamoyl", "molecule": "NC(=O)COS(=O)(=O)O", "product": "NC(=O)CO[S](=O)=O + [OH]", "bond_dissociation_enthalpy_kcal_per_mol": 97.8}

{"substituent": "isopropyl", "molecule": "CC(C)CC(S)CO", "product": "CC(C)CC(S)[CH]O + [H]", "bond_dissociation_enthalpy_kcal_per_mol": 93.9}
{"substituent": "H", "molecule": "CC(S)CO", "product": "CC(S)[CH]O + [H]", "bond_dissociation_enthalpy_kcal_per_mol": 94.3}
{"substituent": "4-methoxyphenyl", "molecule": "COc1ccc(CC(S)CO)cc1", "product": "COc1ccc(CC(S)[CH]O)cc1 + [H]", "bond_dissociation_enthalpy_kcal_per_mol": 94.4}
{"substituent": "trifluoromethyl", "molecule": "OCC(S)CC(F)(F)F", "product": "O[CH]C(S)CC(F)(F)F + [H]", "bond_dissociation_enthalpy_kcal_per_mol": 94.8}
{"substituent": "hydroxy", "molecule": "OCC(S)CO", "product": "O[CH]C(S)CO + [H]", "bond_dissociation_enthalpy_kcal_per_mol": 95.2}
{"substituent": "mercapto", "molecule": "OCC(S)CS", "product": "O[CH]C(S)CS + [H]", "bond_dissociation_enthalpy_kcal_per_mol": 95.7}